Torsional energies of N=CCS, calculated (gas phase, the rest relaxed at each angle, atoms numbered as in the SMILES, hydrogens last, ±0.4 kJ/mol)

N1-C2-C3-S4 angle (degrees): energy (kJ/mol)
0: 0
15: 1
30: 4
45: 9
60: 12
75: 12
90: 8
105: 4
120: 3
135: 4
150: 6
165: 10
180: 12
195: 10
210: 6
225: 4
240: 3
255: 4
270: 8
285: 12
300: 12
315: 9
330: 4
345: 1